A distorted molecule: calculated positions (Å) and forces (kJ/mol/Å, ±0.9); atoms in the order of the SMILES, hydrogens last

CC(=O)O/C=C(\C)[S@](C)=O

Energy above the relaxed shape: 742.3 kJ/mol

{"atoms": ["C", "C", "O", "O", "C", "C", "C", "S", "C", "O", "H", "H", "H", "H", "H", "H", "H", "H", "H", "H"],
 "positions": [[-1.722, 0.227, 3.357], [-1.917, -0.224, 1.883], [-2.736, -0.589, 1.528], [-0.864, 0.402, 1.2], [-0.785, 0.013, -0.077], [0.19, 0.157, -0.763], [1.415, 1.13, -0.464], [0.282, -0.361, -2.495], [1.698, -1.402, -2.603], [0.489, 0.971, -3.354], [-1.883, 1.371, 3.368], [-0.848, 0.093, 3.846], [-2.531, 0.117, 3.878], [-1.577, -0.583, -0.472], [1.811, 1.605, -1.158], [1.204, 1.696, 0.568], [2.163, 0.362, -0.123], [2.595, -0.706, -2.406], [1.425, -2.238, -1.879], [1.675, -1.887, -3.727]],
 "forces": [[116.1, 377.1, -381.7], [3317.5, 1766.8, 1825.3], [-3481.3, -1689.2, -1641.1], [75.1, 14.5, -13.0], [-725.0, -244.5, 413.5], [1093.6, 414.5, -705.7], [-380.7, -627.0, 967.4], [-241.5, 289.5, -210.4], [67.9, -55.5, -124.2], [12.9, -312.1, 216.9], [95.6, -112.1, -79.7], [251.2, -83.2, 123.0], [-437.8, -227.0, 307.8], [-83.8, -34.5, 12.0], [263.1, 444.2, -622.7], [35.2, -74.4, -255.8], [-9.7, 78.4, -20.5], [-90.8, -171.3, -22.2], [101.0, 100.4, -64.9], [21.3, 145.6, 276.2]]}

Bond to hydrogen, length, relaxed length, force on H away from its neighbour:
C1–H11 1.155 1.088 -125.1
C1–H12 1.010 1.087 287.8
C1–H13 0.969 1.085 557.1
C5–H14 1.067 1.079 77.0
C7–H15 0.930 1.090 804.0
C7–H16 1.196 1.087 -262.2
C7–H17 1.125 1.091 -66.2
C9–H18 1.152 1.088 -177.9
C9–H19 1.139 1.088 -139.1
C9–H20 1.224 1.088 -311.6